Reaction enthalpies from bond strengths, computed (isolated molecules, 298.15 K, bond dissociation enthalpies in kJ/mol, machine-learned potential, ±3 kJ/mol)

CCc1cc(-c2ccccc2)n[nH]1 + bromine, BrBr → bromoethane, CCBr + Brc1cc(-c2ccccc2)n[nH]1
Broken: C-C in CCc1cc(-c2ccccc2)n[nH]1 460.0, Br-Br in bromine, BrBr 192.5
Formed: C-Br in bromoethane, CCBr 296.5, C-Br in Brc1cc(-c2ccccc2)n[nH]1 359.9
ΔH = 652.5 - 656.4 = -3.9 kJ/mol